**Enthalpies of homolysis (calculated, isolated molecules, 298.15 K, ±2 kJ/mol)**

CC(CC(=O)O)=NO

| bond | radicals formed | enthalpy of homolysis (kJ/mol) |
| --- | --- | --- |
| N-O | CC(=[N])CC(=O)O + [OH] | 263.3 |
| C-C | [CH2]C(C)=NO + O=[C]O | 329.0 |
| C-H | CC([CH]C(=O)O)=NO + [H] | 354.7 |
| O-H | CC(CC(=O)O)=N[O] + [H] | 358.2 |
| C-H | [CH2]C(CC(=O)O)=NO + [H] | 375.1 |
| C-C | C[C]=NO + [CH2]C(=O)O | 383.7 |
| C-C | [CH3] + O=C(O)C[C]=NO | 417.2 |
| C-O | CC(C[C]=O)=NO + [OH] | 457.0 |
| O-H | CC(CC([O])=O)=NO + [H] | 460.8 |

CC(=O)c1cccc2cc(C)[nH]c12

| bond | radicals formed | enthalpy of homolysis (kJ/mol) |
| --- | --- | --- |
| C-C | [CH3] + Cc1cc2cccc([C]=O)c2[nH]1 | 361.5 |
| C-H | [CH2]c1cc2cccc(C(C)=O)c2[nH]1 + [H] | 364.9 |
| C-H | [CH2]C(=O)c1cccc2cc(C)[nH]c12 + [H] | 404.2 |
| N-H | CC(=O)c1cccc2c1[N]C(C)=C2 + [H] | 406.4 |
| C-C | C[C]=O + Cc1cc2ccc[c]c2[nH]1 | 437.4 |
| C-C | CC(=O)c1cccc2c[c][nH]c12 + [CH3] | 467.4 |
| C-H | CC(=O)c1[c]ccc2cc(C)[nH]c12 + [H] | 470.0 |
| C-H | CC(=O)c1cc[c]c2cc(C)[nH]c12 + [H] | 472.1 |
| C-H | CC(=O)c1c[c]cc2cc(C)[nH]c12 + [H] | 473.7 |
| C-H | CC(=O)c1cccc2[c]c(C)[nH]c12 + [H] | 502.1 |

O=C1NC(=O)C(c2ccccc2)N1

| bond | radicals formed | enthalpy of homolysis (kJ/mol) |
| --- | --- | --- |
| C-H | O=C1N[C](c2ccccc2)C(=O)N1 + [H] | 315.1 |
| C-C | O=C1[CH]NC(=O)N1 + [c]1ccccc1 | 369.0 |
| N-H | O=C1[N]C(c2ccccc2)C(=O)N1 + [H] | 452.0 |
| C-H | O=C1NC(=O)C(c2c[c]ccc2)N1 + [H] | 472.5 |
| C-H | O=C1NC(=O)C(c2cc[c]cc2)N1 + [H] | 473.5 |
| C-H | O=C1NC(=O)C(c2[c]cccc2)N1 + [H] | 474.7 |
| N-H | O=C1[N]C(=O)C(c2ccccc2)N1 + [H] | 500.2 |

C#Cc1cccc(CCOC(C)=O)c1

| bond | radicals formed | enthalpy of homolysis (kJ/mol) |
| --- | --- | --- |
| C-C | C#Cc1cccc([CH2])c1 + [CH2]OC(C)=O | 326.5 |
| C-H | C#Cc1cccc([CH]COC(C)=O)c1 + [H] | 374.0 |
| C-O | C#Cc1cccc(C[CH2])c1 + CC([O])=O | 375.8 |
| C-C | C#Cc1cccc(CCO[C]=O)c1 + [CH3] | 395.2 |
| C-H | C#Cc1cccc(C[CH]OC(C)=O)c1 + [H] | 411.6 |
| C-H | C#Cc1cccc(CCOC([CH2])=O)c1 + [H] | 412.1 |
| C-O | C#Cc1cccc(CC[O])c1 + C[C]=O | 419.1 |
| C-C | C#Cc1c[c]ccc1 + [CH2]COC(C)=O | 436.8 |
| C-H | C#Cc1cc[c]c(CCOC(C)=O)c1 + [H] | 472.2 |
| C-H | C#Cc1c[c]cc(CCOC(C)=O)c1 + [H] | 472.4 |
| C-H | C#Cc1[c]c(CCOC(C)=O)ccc1 + [H] | 476.5 |
| C-H | C#Cc1[c]ccc(CCOC(C)=O)c1 + [H] | 477.9 |
| C-H | [C]#Cc1cccc(CCOC(C)=O)c1 + [H] | 546.6 |
| C-C | [C]#C + CC(=O)OCCc1c[c]ccc1 | 584.6 |

O=C=CC[N+](=O)[O-]

| bond | radicals formed | enthalpy of homolysis (kJ/mol) |
| --- | --- | --- |
| C-N | [CH2]C=C=O + O=[N+][O-] | 204.1 |
| C-H | O=C=C[CH][N+](=O)[O-] + [H] | 352.2 |
| C-C | [CH]=C=O + [CH2][N+](=O)[O-] | 382.4 |
| C-H | O=C=[C]C[N+](=O)[O-] + [H] | 428.7 |

CCC1CCN(C(C)=O)C(=O)C1

| bond | radicals formed | enthalpy of homolysis (kJ/mol) |
| --- | --- | --- |
| C-C | [CH2]C + CC(=O)N1CC[CH]CC1=O | 362.1 |
| C-C | CCC1CCN([C]=O)C(=O)C1 + [CH3] | 370.0 |
| C-C | [CH3] + [CH2]C1CCN(C(C)=O)C(=O)C1 | 376.4 |
| C-H | CCC1[CH]C(=O)N(C(C)=O)CC1 + [H] | 386.4 |
| C-H | CCC1C[CH]N(C(C)=O)C(=O)C1 + [H] | 393.1 |
| C-N | CCC1CC[N]C(=O)C1 + C[C]=O | 399.7 |
| C-H | CC[C]1CCN(C(C)=O)C(=O)C1 + [H] | 402.4 |
| C-H | [CH2]C(=O)N1CCC(CC)CC1=O + [H] | 408.7 |
| C-H | C[CH]C1CCN(C(C)=O)C(=O)C1 + [H] | 413.9 |
| C-H | CCC1[CH]CN(C(C)=O)C(=O)C1 + [H] | 413.9 |
| C-H | [CH2]CC1CCN(C(C)=O)C(=O)C1 + [H] | 423.7 |

COC(=O)c1cc(C(=O)O)cc(C(C)C)c1

| bond | radicals formed | enthalpy of homolysis (kJ/mol) |
| --- | --- | --- |
| C-C | C[CH]c1cc(C(=O)O)cc(C(=O)OC)c1 + [CH3] | 322.6 |
| C-H | COC(=O)c1cc([C](C)C)cc(C(=O)O)c1 + [H] | 364.6 |
| C-O | [CH3] + CC(C)c1cc(C([O])=O)cc(C(=O)O)c1 | 368.2 |
| C-H | [CH2]OC(=O)c1cc(C(=O)O)cc(C(C)C)c1 + [H] | 415.3 |
| C-O | C[O] + CC(C)c1cc([C]=O)cc(C(=O)O)c1 | 422.1 |
| C-H | [CH2]C(C)c1cc(C(=O)O)cc(C(=O)OC)c1 + [H] | 425.9 |
| C-C | COC(=O)c1c[c]cc(C(=O)O)c1 + C[CH]C | 427.2 |
| C-C | COC(=O)c1c[c]cc(C(C)C)c1 + O=[C]O | 447.0 |
| C-C | CO[C]=O + CC(C)c1c[c]cc(C(=O)O)c1 | 451.1 |
| O-H | COC(=O)c1cc(C([O])=O)cc(C(C)C)c1 + [H] | 458.4 |
| C-O | COC(=O)c1cc([C]=O)cc(C(C)C)c1 + [OH] | 458.7 |
| C-H | COC(=O)c1cc(C(=O)O)[c]c(C(C)C)c1 + [H] | 474.4 |
| C-H | COC(=O)c1[c]c(C(C)C)cc(C(=O)O)c1 + [H] | 475.9 |
| C-H | COC(=O)c1[c]c(C(=O)O)cc(C(C)C)c1 + [H] | 481.7 |

Cc1ccc(CC(=O)C=CC2CO2)cc1

| bond | radicals formed | enthalpy of homolysis (kJ/mol) |
| --- | --- | --- |
| C-C | [CH2]c1ccc(C)cc1 + O=[C]C=CC1CO1 | 301.2 |
| C-H | Cc1ccc([CH]C(=O)C=CC2CO2)cc1 + [H] | 345.5 |
| C-H | Cc1ccc(CC(=O)C=C[C]2CO2)cc1 + [H] | 368.5 |
| C-H | [CH2]c1ccc(CC(=O)C=CC2CO2)cc1 + [H] | 373.8 |
| C-C | Cc1cc[c]cc1 + [CH2]C(=O)C=CC1CO1 | 405.6 |
| C-C | Cc1ccc(C[C]=O)cc1 + [CH]=CC1CO1 | 408.6 |
| C-C | [CH3] + O=C(C=CC1CO1)Cc1cc[c]cc1 | 433.0 |
| C-H | Cc1ccc(CC(=O)C=CC2[CH]O2)cc1 + [H] | 435.1 |
| C-C | [CH]=CC(=O)Cc1ccc(C)cc1 + [CH]1CO1 | 451.1 |
| C-H | Cc1ccc(CC(=O)C=[C]C2CO2)cc1 + [H] | 456.4 |
| C-H | Cc1ccc(CC(=O)[C]=CC2CO2)cc1 + [H] | 459.8 |
| C-H | Cc1[c]cc(CC(=O)C=CC2CO2)cc1 + [H] | 470.7 |
| C-H | Cc1c[c]c(CC(=O)C=CC2CO2)cc1 + [H] | 471.1 |